# Bonds broken and formed (calculated, isolated molecules, 298.15 K, bond dissociation enthalpies in kcal/mol, ±0.5 kcal/mol)

CNc1nnc(F)s1 + F -> FF + CNc1nncs1: ΔH 107.3 kcal/mol
  broken: F-C in CNc1nnc(F)s1 122.2, F-H in F 136.3
  formed: F-F in FF 38.3, C-H in CNc1nncs1 112.9